Calculated torsional energies (gas phase, the rest relaxed at each angle, atoms numbered as in the SMILES, hydrogens last, ±0.1 kcal/mol):

**O=Cc1cc(=O)[nH]c(=O)[nH]1**

{"o1_c2_c3_c4_angle_degrees": 0, "torsional_energy_kcal_per_mol": 5.1}
{"o1_c2_c3_c4_angle_degrees": 60, "torsional_energy_kcal_per_mol": 8.6}
{"o1_c2_c3_c4_angle_degrees": 120, "torsional_energy_kcal_per_mol": 7.1}
{"o1_c2_c3_c4_angle_degrees": 180, "torsional_energy_kcal_per_mol": 0.0}
{"o1_c2_c3_c4_angle_degrees": 240, "torsional_energy_kcal_per_mol": 7.1}
{"o1_c2_c3_c4_angle_degrees": 300, "torsional_energy_kcal_per_mol": 8.6}

**Nc1ccc([C@@H]2CC=CCC2)cc1**

{"c4_c5_c6_c7_angle_degrees": 0, "torsional_energy_kcal_per_mol": 1.2}
{"c4_c5_c6_c7_angle_degrees": 60, "torsional_energy_kcal_per_mol": 0.0}
{"c4_c5_c6_c7_angle_degrees": 120, "torsional_energy_kcal_per_mol": 0.9}
{"c4_c5_c6_c7_angle_degrees": 180, "torsional_energy_kcal_per_mol": 1.2}
{"c4_c5_c6_c7_angle_degrees": 240, "torsional_energy_kcal_per_mol": 0.0}
{"c4_c5_c6_c7_angle_degrees": 300, "torsional_energy_kcal_per_mol": 0.9}

**N[C@@H]1C=COC1**

{"h7_n1_c2_c3_angle_degrees": 0, "torsional_energy_kcal_per_mol": 1.3}
{"h7_n1_c2_c3_angle_degrees": 60, "torsional_energy_kcal_per_mol": 0.3}
{"h7_n1_c2_c3_angle_degrees": 120, "torsional_energy_kcal_per_mol": 2.9}
{"h7_n1_c2_c3_angle_degrees": 180, "torsional_energy_kcal_per_mol": 0.2}
{"h7_n1_c2_c3_angle_degrees": 240, "torsional_energy_kcal_per_mol": 4.0}
{"h7_n1_c2_c3_angle_degrees": 300, "torsional_energy_kcal_per_mol": 1.6}

**CN(C)c1cccc(-c2ccco2)c1**

{"c7_c8_c9_c10_angle_degrees": 0, "torsional_energy_kcal_per_mol": 0.0}
{"c7_c8_c9_c10_angle_degrees": 60, "torsional_energy_kcal_per_mol": 2.6}
{"c7_c8_c9_c10_angle_degrees": 120, "torsional_energy_kcal_per_mol": 2.6}
{"c7_c8_c9_c10_angle_degrees": 180, "torsional_energy_kcal_per_mol": 0.3}
{"c7_c8_c9_c10_angle_degrees": 240, "torsional_energy_kcal_per_mol": 2.6}
{"c7_c8_c9_c10_angle_degrees": 300, "torsional_energy_kcal_per_mol": 2.6}

**O=Cc1ccncc1**

{"o1_c2_c3_c4_angle_degrees": 0, "torsional_energy_kcal_per_mol": 0.0}
{"o1_c2_c3_c4_angle_degrees": 60, "torsional_energy_kcal_per_mol": 4.5}
{"o1_c2_c3_c4_angle_degrees": 120, "torsional_energy_kcal_per_mol": 4.4}
{"o1_c2_c3_c4_angle_degrees": 180, "torsional_energy_kcal_per_mol": 0.0}
{"o1_c2_c3_c4_angle_degrees": 240, "torsional_energy_kcal_per_mol": 4.4}
{"o1_c2_c3_c4_angle_degrees": 300, "torsional_energy_kcal_per_mol": 4.5}